Conformers (computed, isolated molecules, atoms numbered as in the SMILES, hydrogens last, machine-learned potential, ±0.004 eV):

**CCOC1(/N=C\c2ccc(C(=O)OC)s2)CCCCC1**

conformer  shape                                                                                                                                relative energy (eV)
1          C1-C2-O3-C4 -175°; C2-O3-C4-N5 -64°; O3-C4-N5-C6 -39°; N5-C6-C7-C8 -175°; C9-C10-C11-O12 -177°; O3 on C4 axial; N5 on C4 equatorial  0.000
2          C1-C2-O3-C4 -174°; C2-O3-C4-N5 63°; O3-C4-N5-C6 34°; N5-C6-C7-C8 16°; C9-C10-C11-O12 -1°; O3 on C4 axial; N5 on C4 equatorial        0.021
3          C1-C2-O3-C4 166°; C2-O3-C4-N5 61°; O3-C4-N5-C6 37°; N5-C6-C7-C8 177°; C9-C10-C11-O12 180°                                            0.241
4          C1-C2-O3-C4 169°; C2-O3-C4-N5 47°; O3-C4-N5-C6 47°; N5-C6-C7-C8 1°; C9-C10-C11-O12 179°                                              0.311

**CCO[C@@]1(/N=C/c2cnccn2)CCCC[C@@H]1NC/C=N/O**

conformer  shape                                                                                                                                               relative energy (eV)
1          C1-C2-O3-C4 -160°; C2-O3-C4-N5 72°; O3-C4-N5-C6 12°; N5-C6-C7-C8 -13°; C16-C17-N18-C19 120°; O3 on C4 axial; N5 on C4 equatorial; N18 on C17 axial  0.000
2          C1-C2-O3-C4 -161°; C2-O3-C4-N5 69°; O3-C4-N5-C6 23°; N5-C6-C7-C8 19°; C16-C17-N18-C19 155°; O3 on C4 axial; N5 on C4 equatorial; N18 on C17 axial   0.011
3          C1-C2-O3-C4 167°; C2-O3-C4-N5 -63°; O3-C4-N5-C6 163°; N5-C6-C7-C8 0°; C16-C17-N18-C19 -12°; O3 on C4 axial; N5 on C4 equatorial; N18 on C17 axial   0.235
4          C1-C2-O3-C4 170°; C2-O3-C4-N5 -63°; O3-C4-N5-C6 143°; N5-C6-C7-C8 178°; C16-C17-N18-C19 58°; O3 on C4 axial; N5 on C4 equatorial; N18 on C17 axial  0.236
5          C1-C2-O3-C4 108°; C2-O3-C4-N5 -55°; O3-C4-N5-C6 128°; N5-C6-C7-C8 176°; C16-C17-N18-C19 60°; O3 on C4 axial; N5 on C4 equatorial; N18 on C17 axial  0.259

**CCO[C@@]1(/N=C/c2cnccn2)CCCC[C@@H]1NC/C=N\O**

conformer  shape                                                                                                                                                     relative energy (eV)
1          C1-C2-O3-C4 167°; C2-O3-C4-N5 -72°; O3-C4-N5-C6 -19°; N5-C6-C7-C8 7°; C16-C17-N18-C19 87°; O3 on C4 axial; N5 on C4 equatorial; N18 on C17 axial          0.000
2          C1-C2-O3-C4 165°; C2-O3-C4-N5 -72°; O3-C4-N5-C6 -21°; N5-C6-C7-C8 175°; C16-C17-N18-C19 58°; O3 on C4 equatorial; N5 on C4 axial; N18 on C17 equatorial   0.046
3          C1-C2-O3-C4 120°; C2-O3-C4-N5 -180°; O3-C4-N5-C6 -8°; N5-C6-C7-C8 174°; C16-C17-N18-C19 167°; O3 on C4 equatorial; N5 on C4 axial; N18 on C17 equatorial  0.108
4          C1-C2-O3-C4 165°; C2-O3-C4-N5 -72°; O3-C4-N5-C6 -20°; N5-C6-C7-C8 3°; C16-C17-N18-C19 63°                                                                 0.118

**CCO[C@@]1(/N=C/c2cnccn2)CCCC[C@H]1NC/C=N/O**

conformer  shape                                                                                                                                                       relative energy (eV)
1          C1-C2-O3-C4 166°; C2-O3-C4-N5 -61°; O3-C4-N5-C6 -163°; N5-C6-C7-C8 -5°; C16-C17-N18-C19 -59°; O3 on C4 axial; N5 on C4 equatorial; N18 on C17 equatorial    0.000
2          C1-C2-O3-C4 -69°; C2-O3-C4-N5 -20°; O3-C4-N5-C6 -156°; N5-C6-C7-C8 -169°; C16-C17-N18-C19 -79°; O3 on C4 axial; N5 on C4 equatorial; N18 on C17 equatorial  0.127
3          C1-C2-O3-C4 -167°; C2-O3-C4-N5 68°; O3-C4-N5-C6 22°; N5-C6-C7-C8 0°; C16-C17-N18-C19 -67°                                                                   0.128
4          C1-C2-O3-C4 164°; C2-O3-C4-N5 -61°; O3-C4-N5-C6 -176°; N5-C6-C7-C8 177°; C16-C17-N18-C19 178°; O3 on C4 axial; N5 on C4 equatorial; N18 on C17 equatorial   0.159
5          C1-C2-O3-C4 167°; C2-O3-C4-N5 -70°; O3-C4-N5-C6 -24°; N5-C6-C7-C8 1°; C16-C17-N18-C19 36°                                                                   0.161

**CCO[C@@]1(/N=C\c2cnccn2)CCCC[C@@H]1NC/C=N\O**

conformer  shape                                                                                                                                                  relative energy (eV)
1          C1-C2-O3-C4 172°; C2-O3-C4-N5 160°; O3-C4-N5-C6 13°; N5-C6-C7-C8 53°; C16-C17-N18-C19 59°; O3 on C4 equatorial; N5 on C4 axial; N18 on C17 equatorial  0.000
2          C1-C2-O3-C4 179°; C2-O3-C4-N5 -65°; O3-C4-N5-C6 -32°; N5-C6-C7-C8 124°; C16-C17-N18-C19 -65°                                                           0.133

**CCO[C@@]1(/N=N/C2CCCCC2)CCC[C@H](O)O1**

conformer  shape                                                                                                                                                                                                 relative energy (eV)
1          C1-C2-O3-C4 -171°; C2-O3-C4-N5 63°; O3-C4-N5-N6 173°; N5-N6-C7-C8 120°; C15-C16-O17-H42 -62°; O3 on C4 axial; N5 on C4 equatorial; O17 on C16 equatorial; N6 on C7 equatorial                         0.000
2          C1-C2-O3-C4 -166°; C2-O3-C4-N5 68°; O3-C4-N5-N6 22°; N5-N6-C7-C8 -119°; C15-C16-O17-H42 -83°; O3 on C4 equatorial; N5 on C4 axial; O17 on C16 axial; N6 on C7 axial; hydrogen bond O17-H···N5 1.98 Å  0.036
3          C1-C2-O3-C4 171°; C2-O3-C4-N5 57°; O3-C4-N5-N6 63°; N5-N6-C7-C8 -118°; C15-C16-O17-H42 -173°; O3 on C4 axial; N5 on C4 equatorial; O17 on C16 equatorial; N6 on C7 equatorial                         0.037
4          C1-C2-O3-C4 112°; C2-O3-C4-N5 62°; O3-C4-N5-N6 106°; N5-N6-C7-C8 -111°; C15-C16-O17-H42 -166°; O3 on C4 equatorial; N5 on C4 axial; O17 on C16 axial; N6 on C7 axial                                  0.069
5          C1-C2-O3-C4 -171°; C2-O3-C4-N5 64°; O3-C4-N5-N6 -171°; N5-N6-C7-C8 115°; C15-C16-O17-H42 -161°                                                                                                        0.089